Conformers of C1CO[C@@H]2OCC[C@@H]3COCC[C@]32C1 (calculated, isolated molecules, atoms numbered as in the SMILES, hydrogens last, ±0.4 kJ/mol):

conformer: shape | energy above the lowest (kJ/mol)
1: O5 on C4 axial; C12 on C13 axial; C8 on C13 equatorial; O3 on C4 equatorial; C9 on C8 equatorial; C12 on C13 equatorial; C14 on C13 axial; C7 on C8 equatorial; C14 on C13 axial; C4 on C13 equatorial | 0.00
2: differs in other angles | 15.77
3: differs in other angles | 18.50